## Tautomers (computed, gas phase, 298.15 K, ±0.016 eV)

tautomer A              tautomer B              ΔH (A to B) (eV)  ΔG (A to B) (eV)
CC(=O)OCOC(=O)NCC(=O)O  C=C(O)OCOC(O)=NCC(=O)O  1.868             1.888
CC(=O)OCOC(=O)NCC(=O)O  CC(=O)OCOC(=O)NC=C(O)O  0.937             0.914
CC(=O)OCOC(=O)NCC(=O)O  CC(=O)OCOC(O)=NC=C(O)O  1.659             1.609
CC(=O)OCOC(=O)NCC(=O)O  C=C(O)OCOC(=O)NCC(=O)O  1.137             1.177
C#Cc1nc(N)c[nH]1        C#Cc1ncc(N)[nH]1        0.109             0.096
CC(=O)C=CCC#N           C=C(O)C=CCC#N           0.406             0.435
CC(=O)C=CCC#N           C=C(O)CC=CC#N           0.483             0.508
CC(=O)C=CCC#N           CC(O)=CC=CC#N           0.169             0.189
CC(=O)C=CCC#N           CC(=O)CC=CC#N           -0.022            -0.027